## Electron affinities of radicals (calculated, isolated molecules, 298.15 K, machine-learned potential, ±0.4 kcal/mol)

radical: anion, electron affinity (kcal/mol)
O=C(O)[N]S: O=C(O)[N-]S, 57.2
O=C(O)N[S]: O=C(O)N[S-], 58.1
[CH2]C(=O)OC(C)S: [CH2-]C(=O)OC(C)S, 47.5
CC(=O)OC(C)[S]: CC(=O)OC(C)[S-], 57.3
O=C1OC[C]1C1CC1: O=C1OC[C-]1C1CC1, 39.2
[O]CC=C=CCCO: [O-]CC=C=CCCO, 63.4
[O]CCC=C=CCO: [O-]CCC=C=CCO, 62.7